Computed conformers (isolated molecules, atoms numbered as in the SMILES, hydrogens last, ±0.4 kJ/mol)

C=C[C@@H](N/C=C/C1CC1)[N+](=O)[O-]:

| conformer | shape | ΔE (kJ/mol) |
| --- | --- | --- |
| 1 | C1-C2-C3-N4 133°; C2-C3-N4-C5 -178°; C3-N4-C5-C6 7°; C5-C6-C7-C8 -147°; C2-C3-N10-O11 -80° | 0.00 |
| 2 | C1-C2-C3-N4 16°; C2-C3-N4-C5 -175°; C3-N4-C5-C6 9°; C5-C6-C7-C8 -27°; C2-C3-N10-O11 85° | 1.49 |
| 3 | C1-C2-C3-N4 14°; C2-C3-N4-C5 -171°; C3-N4-C5-C6 -132°; C5-C6-C7-C8 -144°; C2-C3-N10-O11 -95° | 1.51 |
| 4 | C1-C2-C3-N4 135°; C2-C3-N4-C5 -179°; C3-N4-C5-C6 9°; C5-C6-C7-C8 102°; C2-C3-N10-O11 -80° | 2.31 |
| 5 | C1-C2-C3-N4 133°; C2-C3-N4-C5 -175°; C3-N4-C5-C6 -143°; C5-C6-C7-C8 93°; C2-C3-N10-O11 -78° | 7.03 |

CC[C@@H](N)Cc1nnc(O[C@@](C#N)(COC)NC(C)=O)cc1Br:

| conformer | shape | ΔE (kJ/mol) |
| --- | --- | --- |
| 1 | C1-C2-C3-N4 -65°; C2-C3-N4-H30 165°; C2-C3-C5-C6 163°; C3-C5-C6-N7 92°; N8-C9-O10-C11 51°; hydrogen bond N17-H···N8 2.07 Å | 0.00 |
| 2 | C1-C2-C3-N4 -63°; C2-C3-N4-H30 -173°; C2-C3-C5-C6 175°; C3-C5-C6-N7 -72°; N8-C9-O10-C11 4° | 0.07 |
| 3 | C1-C2-C3-N4 60°; C2-C3-N4-H30 164°; C2-C3-C5-C6 166°; C3-C5-C6-N7 92°; N8-C9-O10-C11 -57°; hydrogen bond N17-H···N8 1.97 Å | 3.39 |
| 4 | C1-C2-C3-N4 170°; C2-C3-N4-H30 60°; C2-C3-C5-C6 173°; C3-C5-C6-N7 96°; N8-C9-O10-C11 63°; hydrogen bond N17-H···N8 2.05 Å | 4.36 |
| 5 | C1-C2-C3-N4 172°; C2-C3-N4-H30 67°; C2-C3-C5-C6 176°; C3-C5-C6-N7 -10°; N8-C9-O10-C11 90° | 5.10 |

CC(C)(S)CBr:

| conformer | shape | ΔE (kJ/mol) |
| --- | --- | --- |
| 1 | C1-C2-S4-H13 54°; C1-C2-C5-Br6 62° | 0.00 |
| 2 | C1-C2-S4-H13 64°; C1-C2-C5-Br6 -59° | 2.59 |
| 3 | C1-C2-S4-H13 -174°; C1-C2-C5-Br6 -57° | 9.35 |

CSc1nc(O)cs1:

| conformer | shape | ΔE (kJ/mol) |
| --- | --- | --- |
| 1 | C1-S2-C3-N4 0°; N4-C5-O6-H12 0° | 0.00 |
| 2 | C1-S2-C3-N4 -1°; N4-C5-O6-H12 -180° | 11.23 |

CC(C)(C)[C@@]12C[C@@H](Br)[C@]1(Sc1ccccc1)C2:

| conformer | shape | ΔE (kJ/mol) |
| --- | --- | --- |
| 1 | C1-C2-C5-C6 175°; C7-C9-S10-C11 -96°; C9-S10-C11-C12 -157° | 0.00 |
| 2 | C1-C2-C5-C6 -64°; C7-C9-S10-C11 -88°; C9-S10-C11-C12 64° | 0.95 |
| 3 | C1-C2-C5-C6 57°; C7-C9-S10-C11 -87°; C9-S10-C11-C12 -105° | 1.03 |
| 4 | C1-C2-C5-C6 -61°; C7-C9-S10-C11 97°; C9-S10-C11-C12 115° | 11.09 |
| 5 | C1-C2-C5-C6 66°; C7-C9-S10-C11 66°; C9-S10-C11-C12 76° | 11.20 |

CC(C)(C)[C@@]12C[C@H](Br)[C@]1(Sc1ccccc1)C2:

| conformer | shape | ΔE (kJ/mol) |
| --- | --- | --- |
| 1 | C1-C2-C5-C6 -62°; C7-C9-S10-C11 -115°; C9-S10-C11-C12 31° | 0.00 |
| 2 | C1-C2-C5-C6 -61°; C7-C9-S10-C11 -116°; C9-S10-C11-C12 -145° | 0.05 |
| 3 | C1-C2-C5-C6 -176°; C7-C9-S10-C11 49°; C9-S10-C11-C12 -78° | 2.67 |